# Calculated bond strengths of C[Si](C)(C)CN=C=N (gas phase, 298.15 K, machine-learned potential, ±0.02 eV)

bond	radicals formed	bond dissociation enthalpy (eV)
C-N	[CH2][Si](C)(C)C + [N]=C=N	3.088
C-Si	C[Si](C)C + [CH2]N=C=N	3.584
N-H	C[Si](C)(C)CN=C=[N] + [H]	3.656
C-H	C[Si](C)(C)[CH]N=C=N + [H]	3.898
C-Si	[CH3] + C[Si](C)CN=C=N	4.024
C-H	[CH2][Si](C)(C)CN=C=N + [H]	4.384